Isomers of C9H17N3 (computed, gas phase, 298.15 K, ±0.5 kcal/mol)

{"isomer": "C1C[C@H]2[C@H]3NNC[C@H]3CC[C@H]2N1", "delta_h_relative_to_the_lowest_isomer_listed_kcal_per_mol": 26.9}
{"isomer": "CC(C)CC(C)(C)n1nccn1", "delta_h_relative_to_the_lowest_isomer_listed_kcal_per_mol": 12.0}
{"isomer": "CN(C)c1c[nH]c(C(C)(C)C)n1", "delta_h_relative_to_the_lowest_isomer_listed_kcal_per_mol": 0.9}
{"isomer": "CN(C)[C@](N)(C#N)CC1CCC1", "delta_h_relative_to_the_lowest_isomer_listed_kcal_per_mol": 35.6}
{"isomer": "C#CNC[C@]1(C)CCC[C@@H]1NN", "delta_h_relative_to_the_lowest_isomer_listed_kcal_per_mol": 69.6}
{"isomer": "CC(C)(C)N1CCN(C#N)CC1", "delta_h_relative_to_the_lowest_isomer_listed_kcal_per_mol": 20.3}
{"isomer": "C1CC[C@H]2N[C@H]3CNN[C@H]3[C@@H]2C1", "delta_h_relative_to_the_lowest_isomer_listed_kcal_per_mol": 24.6}
{"isomer": "CN(C)c1cc(C(C)(C)C)n[nH]1", "delta_h_relative_to_the_lowest_isomer_listed_kcal_per_mol": 15.5}
{"isomer": "C#CCN[C@H]1CC[C@H](CCN)N1", "delta_h_relative_to_the_lowest_isomer_listed_kcal_per_mol": 51.9}
{"isomer": "CN(C)c1cc(C(C)(C)C)[nH]n1", "delta_h_relative_to_the_lowest_isomer_listed_kcal_per_mol": 13.5}
{"isomer": "CN(C)c1nc(C(C)(C)C)c[nH]1", "delta_h_relative_to_the_lowest_isomer_listed_kcal_per_mol": 0.0}
{"isomer": "C1C[C@H]2CN[C@H]3CNC[C@@H]3[C@H]2N1", "delta_h_relative_to_the_lowest_isomer_listed_kcal_per_mol": 17.5}